## Bonds broken and formed (computed, isolated molecules, 298.15 K, bond dissociation enthalpies in kJ/mol, ±2 kJ/mol)

CC(=CC(C)(C)C)c1ccc(N)cc1 + hydrogen ([H][H]) -> CC=CC(C)(C)C + aniline (Nc1ccccc1)
Broken: C-C in CC(=CC(C)(C)C)c1ccc(N)cc1 457, H-H in hydrogen ([H][H]) 435
Formed: C-H in CC=CC(C)(C)C 450, C-H in aniline (Nc1ccccc1) 475
ΔH = 892 - 925 = -33 kJ/mol

CC(=O)NCCCN(C)C + chloromethane (CCl) -> methane (C) + CC(=O)NC(Cl)CCN(C)C
Broken: H-C in CC(=O)NCCCN(C)C 383, C-Cl in chloromethane (CCl) 350
Formed: H-C in methane (C) 438, C-Cl in CC(=O)NC(Cl)CCN(C)C 334
ΔH = 733 - 772 = -39 kJ/mol

OCc1cc(Cl)n[nH]1 + chlorine (ClCl) -> OC(Cl)c1cc(Cl)n[nH]1 + hydrogen chloride (Cl)
Broken: C-H in OCc1cc(Cl)n[nH]1 353, Cl-Cl in chlorine (ClCl) 242
Formed: C-Cl in OC(Cl)c1cc(Cl)n[nH]1 296, H-Cl in hydrogen chloride (Cl) 431
ΔH = 595 - 727 = -132 kJ/mol

CC(C)CNC(=O)NCCO + chloromethane (CCl) -> CCNC(=O)NCC(C)C + OCCl
Broken: C-C in CC(C)CNC(=O)NCCO 343, C-Cl in chloromethane (CCl) 350
Formed: C-C in CCNC(=O)NCC(C)C 349, C-Cl in OCCl 348
ΔH = 693 - 697 = -4 kJ/mol